# Enthalpies of isomers, computed (gas phase, 298.15 K)

## C13H19N (±0.03 eV)

isomer	enthalpy above the lowest of these (eV)
C/N=C(\Cc1ccccc1)C(C)(C)C	0.929
Cc1ccc(C/N=C/C(C)(C)C)cc1	0.794
C=Cc1cc(CN)cc(C(C)(C)C)c1	0.923
Cc1ccc([C@H](CN)CC2CC2)cc1	1.380
c1ccc(CNC2CCCCC2)cc1	0.563
CCC1CCN(c2ccccc2)CC1	0.842
C[C@@H]1CC[C@@H](c2ccc(N)cc2)CC1	0.000
CN(C)[C@H]1CC[C@@H](c2ccccc2)C1	0.982
N[C@H](CCc1ccccc1)C1CCC1	1.286
C=Cc1cccc(NCC(C)(C)C)c1	0.950
N[C@H](CCc1ccccc1)CC1CC1	1.388
CC(C)(C)c1cccc(/C=C/CN)c1	0.920

## C7H14N2O2 (±0.009 eV)

isomer	enthalpy above the lowest of these (eV)
CCC/C(=N/CC(N)=O)OC	0.147
CCC/C(=N\CC(N)=O)OC	0.000

## C12H14N2O (±0.03 eV)

isomer	enthalpy above the lowest of these (eV)
C=C(C)[C@](N)(O)Cc1ccc(C#N)cc1	0.029
COCc1ccc(-c2ccc(N)cc2)[nH]1	0.000
CC(=O)C/N=C/C=C/c1ccc(N)cc1	0.331
C=C[C@H](N/C=C/c1ccccc1)C(N)=O	0.154

## C12H16N2OS (±0.011 eV)

isomer	enthalpy above the lowest of these (eV)
O=C(Nc1cc[nH]c1)[C@H]1SC[C@@H]2CCC[C@H]21	0.169
O=C(Nc1cc[nH]c1)[C@H]1SC[C@H]2CCC[C@H]21	0.030
O=C(Nc1cc[nH]c1)[C@H]1SC[C@H]2CCC[C@@H]21	0.167
O=C(Nc1cc[nH]c1)[C@H]1SC[C@@H]2CCC[C@@H]21	0.000

## C10H19N3 (±0.02 eV)

isomer	enthalpy above the lowest of these (eV)
C=C[C@H]1CCN(C=C)C[C@@H]1CNN	2.202
C1CN[C@]23NCC[C@H]2CCN[C@H]3C1	0.000
C1C[C@H]2C[C@H]3NCNC[C@@H]3C[C@H]2N1	0.136
C1CN[C@H]2NC[C@@H]3NCCC[C@]23C1	0.133
C1CC[C@H]2N[C@H]3NCNC[C@H]3[C@@H]2C1	0.145
C1C[C@H]2CN[C@H]3NCN[C@H]3C[C@H]2C1	0.349
C1C[C@H]2CNCN[C@@H]3CC[C@]23CN1	1.064
C1CCC(/N=N/[C@H]2CCCN2)CC1	0.969
CC(C)(C)[C@H]1C[C@@H](CN)N[C@@H]1C#N	0.105
CC(C)(C)CC(C)(C)n1ccnn1	0.608

## C16H18N2O2 (±0.013 eV)

isomer	enthalpy above the lowest of these (eV)
C#C[C@H]1CC[C@@](C#CCCO)([C@H](C)c2cccnn2)O1	0.000
C#C[C@H]1CC[C@](C#CCCO)([C@@H](C)c2cccnn2)O1	0.120
C#C[C@H]1CC[C@](C#CCCO)([C@H](C)c2cccnn2)O1	0.108
C#C[C@H]1CC[C@@](C#CCCO)([C@@H](C)c2cccnn2)O1	0.147

## C11H16O2S (±0.03 eV)

isomer	enthalpy above the lowest of these (eV)
C[C@H](CCc1ccccc1)S(C)(=O)=O	0.000
C[C@H](CCS(C)(=O)=O)c1ccccc1	0.006
C[C@H](Cc1ccccc1)CS(C)(=O)=O	0.017
CO[C@](O)(CCc1ccccc1)SC	0.260
CO[C@](O)(CSC)c1ccc(C)cc1	0.048

## C7H10O3 (±0.009 eV)

isomer	enthalpy above the lowest of these (eV)
C=C[C@H]1C[C@@H](CO)OC1=O	0.000
C=C[C@H]1C[C@H](CO)OC1=O	0.030